## Bond dissociation enthalpies, calculated (gas phase, 298.15 K, some bonds left out, from a machine-learned potential, ±1.8 kJ/mol)

### COCCC(=O)Br

bond: radicals formed, bond dissociation enthalpy (kJ/mol)
- C-H: [CH2]OCCC(=O)Br + [H], 406.2
- C-H: COC[CH]C(=O)Br + [H], 397.3
- C-H: CO[CH]CC(=O)Br + [H], 395.9
- C-O: C[O] + [CH2]CC(=O)Br, 358.7
- C-O: [CH3] + [O]CCC(=O)Br, 354.5
- C-C: [CH2]OC + [CH2]C(=O)Br, 344.8
- C-Br: COCC[C]=O + [Br], 292.0

### C#CCC(=O)NCF

- C-H: [C]#CCC(=O)NCF + [H], 559.7
- C-C: [C]#C + [CH2]C(=O)NCF, 509.1
- N-H: C#CCC(=O)[N]CF + [H], 467.5
- C-F: C#CCC(=O)N[CH2] + [F], 455.0
- C-N: C#CCC([NH])=O + [CH2]F, 432.4
- C-H: C#CCC(=O)N[CH]F + [H], 413.3
- C-N: C#CC[C]=O + [NH]CF, 411.3
- C-H: C#C[CH]C(=O)NCF + [H], 361.9
- C-C: C#C[CH2] + O=[C]NCF, 324.8

### OB(O)NCC1CC1

- B-O: [OH] + O[B]NCC1CC1, 604.4
- B-N: O[B]O + [NH]CC1CC1, 516.4
- O-H: [O]B(O)NCC1CC1 + [H], 488.5
- N-H: OB(O)[N]CC1CC1 + [H], 465.0
- C-H: OB(O)NCC1[CH]C1 + [H], 455.9
- C-H: OB(O)NC[C]1CC1 + [H], 446.7
- C-N: [NH]B(O)O + [CH2]C1CC1, 391.8
- C-H: OB(O)N[CH]C1CC1 + [H], 385.1
- C-C: [CH2]NB(O)O + [CH]1CC1, 381.6

### C=C(Br)C1CO1

- C-H: [CH]=C(Br)C1CO1 + [H], 468.5
- C-C: C=[C]Br + [CH]1CO1, 443.1
- C-H: C=C(Br)C1[CH]O1 + [H], 438.0
- C-H: C=C(Br)[C]1CO1 + [H], 401.6
- C-Br: C=[C]C1CO1 + [Br], 332.1

### NC(=O)C(Cl)CO

- N-H: [NH]C(=O)C(Cl)CO + [H], 481.4
- O-H: NC(=O)C(Cl)C[O] + [H], 453.0
- C-N: [NH2] + O=[C]C(Cl)CO, 428.6
- C-O: [CH2]C(Cl)C(N)=O + [OH], 406.4
- C-H: NC(=O)C(Cl)[CH]O + [H], 396.8
- C-H: NC(=O)[C](Cl)CO + [H], 385.8
- C-C: N[C]=O + OC[CH]Cl, 363.4
- C-C: NC(=O)[CH]Cl + [CH2]O, 345.5
- C-Cl: NC(=O)[CH]CO + [Cl], 333.9

### COCCC=S

- C-H: [CH2]OCCC=S + [H], 404.3
- C-H: CO[CH]CC=S + [H], 393.8
- C-H: COCC[C]=S + [H], 384.7
- C-O: C[O] + [CH2]CC=S, 360.0
- C-C: [CH2]COC + [CH]=S, 358.1
- C-O: [CH3] + [O]CCC=S, 352.6
- C-H: COC[CH]C=S + [H], 333.1
- C-C: [CH2]OC + [CH2]C=S, 280.2

### CCCS

- C-H: [CH2]CCS + [H], 424.3
- C-H: C[CH]CS + [H], 408.4
- C-H: CC[CH]S + [H], 393.4
- C-C: [CH3] + [CH2]CS, 371.4
- S-H: CCC[S] + [H], 363.5
- C-C: [CH2]C + [CH2]S, 346.6
- C-S: [CH2]CC + [SH], 312.7

### O=[N+]([O-])Cc1cccs1

- C-H: O=[N+]([O-])Cc1cc[c]s1 + [H], 493.1
- C-H: O=[N+]([O-])Cc1c[c]cs1 + [H], 485.4
- C-H: O=[N+]([O-])Cc1[c]ccs1 + [H], 485.4
- C-C: [CH2][N+](=O)[O-] + [c]1cccs1, 445.2
- C-H: O=[N+]([O-])[CH]c1cccs1 + [H], 341.2
- C-N: O=[N+][O-] + [CH2]c1cccs1, 186.7